Calculated conformers (isolated molecules, atoms numbered as in the SMILES, hydrogens last, ±0.004 eV):

CN(C)[C@@H]1SCCCC[C@@H]2[C@@H](CO[C@H]3CSC[C@H](O)C3)CCC[C@@H]21

conformer: shape | relative energy (eV)
1: C1-N2-C4-S5 171°; C10-C11-C12-O13 -180°; C11-C12-O13-C14 -179°; C12-O13-C14-C15 -65°; C17-C18-O19-H50 -43° | 0.000
2: C1-N2-C4-S5 170°; C10-C11-C12-O13 58°; C11-C12-O13-C14 -180°; C12-O13-C14-C15 152°; C17-C18-O19-H50 175° | 0.008
3: C1-N2-C4-S5 -61°; C10-C11-C12-O13 66°; C11-C12-O13-C14 175°; C12-O13-C14-C15 66°; C17-C18-O19-H50 -66° | 0.031
4: C1-N2-C4-S5 -64°; C10-C11-C12-O13 -63°; C11-C12-O13-C14 -179°; C12-O13-C14-C15 83°; C17-C18-O19-H50 178° | 0.069
5: C1-N2-C4-S5 165°; C10-C11-C12-O13 178°; C11-C12-O13-C14 60°; C12-O13-C14-C15 59°; C17-C18-O19-H50 -67° | 0.147

CN(C)[C@@H]1SCCCC[C@@H]2[C@H](CO[C@H]3CSC[C@H](O)C3)CCC[C@@H]21

1: C1-N2-C4-S5 18°; C10-C11-C12-O13 171°; C11-C12-O13-C14 163°; C12-O13-C14-C15 157°; C17-C18-O19-H50 -43°; C9 on C10 equatorial; C12 on C11 axial; C4 on C24 axial; O13 on C14 equatorial; O19 on C18 axial | 0.000
2: C1-N2-C4-S5 -62°; C10-C11-C12-O13 -76°; C11-C12-O13-C14 171°; C12-O13-C14-C15 66°; C17-C18-O19-H50 177° | 0.138
3: C1-N2-C4-S5 -67°; C10-C11-C12-O13 54°; C11-C12-O13-C14 -177°; C12-O13-C14-C15 82°; C17-C18-O19-H50 61° | 0.166
4: C1-N2-C4-S5 64°; C10-C11-C12-O13 161°; C11-C12-O13-C14 176°; C12-O13-C14-C15 167°; C17-C18-O19-H50 62° | 0.204
5: C1-N2-C4-S5 63°; C10-C11-C12-O13 41°; C11-C12-O13-C14 99°; C12-O13-C14-C15 171°; C17-C18-O19-H50 175° | 0.212

CN(C)[C@@H]1SCCCC[C@@H]2[C@H](CO[C@H]3CSC[C@H](O)C3)CCC[C@H]21

1: C1-N2-C4-S5 59°; C10-C11-C12-O13 179°; C11-C12-O13-C14 170°; C12-O13-C14-C15 151°; C17-C18-O19-H50 -44° | 0.000
2: C1-N2-C4-S5 -65°; C10-C11-C12-O13 53°; C11-C12-O13-C14 -171°; C12-O13-C14-C15 171°; C17-C18-O19-H50 69° | 0.037
3: C1-N2-C4-S5 59°; C10-C11-C12-O13 -179°; C11-C12-O13-C14 -178°; C12-O13-C14-C15 -65°; C17-C18-O19-H50 -43° | 0.086
4: C1-N2-C4-S5 -66°; C10-C11-C12-O13 164°; C11-C12-O13-C14 178°; C12-O13-C14-C15 168°; C17-C18-O19-H50 -69° | 0.094
5: C1-N2-C4-S5 -66°; C10-C11-C12-O13 -81°; C11-C12-O13-C14 -174°; C12-O13-C14-C15 170°; C17-C18-O19-H50 68° | 0.099

CN(C)[C@@H]1SCNC[C@]1(CC(=O)c1ncns1)Sc1cncnc1

1: C1-N2-C4-S5 -79°; C8-C9-C10-C11 -167°; C9-C10-C11-O12 -38°; C10-C11-C13-N14 -3°; C8-C9-S18-C19 83°; N2 on C4 axial; C10 on C9 axial; S18 on C9 equatorial | 0.000
2: C1-N2-C4-S5 -67°; C8-C9-C10-C11 106°; C9-C10-C11-O12 83°; C10-C11-C13-N14 4°; C8-C9-S18-C19 177°; N2 on C4 axial; C10 on C9 axial; S18 on C9 equatorial; hydrogen bond N7-H···N14 2.15 Å | 0.058
3: C1-N2-C4-S5 48°; C8-C9-C10-C11 174°; C9-C10-C11-O12 70°; C10-C11-C13-N14 -2°; C8-C9-S18-C19 67° | 0.098
4: C1-N2-C4-S5 -77°; C8-C9-C10-C11 -144°; C9-C10-C11-O12 105°; C10-C11-C13-N14 -9°; C8-C9-S18-C19 -58°; N2 on C4 axial; C10 on C9 axial; S18 on C9 equatorial | 0.157
5: C1-N2-C4-S5 -87°; C8-C9-C10-C11 50°; C9-C10-C11-O12 75°; C10-C11-C13-N14 3°; C8-C9-S18-C19 47°; N2 on C4 equatorial; C10 on C9 equatorial; S18 on C9 axial | 0.174

CN(C)[C@@H]1Sc2ncc3nsnc3c2C[C@H]1C(=O)NC(F)(F)F

1: C1-N2-C4-S5 -69°; C15-C16-C17-O18 1°; C16-C17-N19-C20 -172°; C17-N19-C20-F21 -64°; hydrogen bond N19-H···N2 2.03 Å | 0.000
2: C1-N2-C4-S5 66°; C15-C16-C17-O18 -56°; C16-C17-N19-C20 176°; C17-N19-C20-F21 -58°; hydrogen bond N19-H···N2 1.88 Å | 0.055

CN(C)[C@@H]1c2c(nc([N+](=O)[O-])nc2S(N)(=O)=O)O[C@@]1(F)S

1: C1-N2-C4-C5 56°; N7-C8-N9-O10 38°; N12-C13-S14-N15 -32°; C13-S14-N15-H29 61°; O18-C19-S21-H31 -49° | 0.000
2: C1-N2-C4-C5 -169°; N7-C8-N9-O10 -58°; N12-C13-S14-N15 106°; C13-S14-N15-H29 -75°; O18-C19-S21-H31 -48°; hydrogen bond N15-H···N2 2.15 Å | 0.004
3: C1-N2-C4-C5 60°; N7-C8-N9-O10 67°; N12-C13-S14-N15 108°; C13-S14-N15-H29 58°; O18-C19-S21-H31 -48°; hydrogen bond N15-H···N2 2.13 Å | 0.008
4: C1-N2-C4-C5 -89°; N7-C8-N9-O10 -141°; N12-C13-S14-N15 -34°; C13-S14-N15-H29 61°; O18-C19-S21-H31 -49° | 0.026
5: C1-N2-C4-C5 58°; N7-C8-N9-O10 -57°; N12-C13-S14-N15 100°; C13-S14-N15-H29 90°; O18-C19-S21-H31 172° | 0.107